## Conformers, calculated (gas phase, atoms numbered as in the SMILES, hydrogens last, from a machine-learned potential, ±0.1 kcal/mol)

### C#CC[C@@H]1C[C@H]1CO

| conformer | shape | energy above the lowest (kcal/mol) |
| --- | --- | --- |
| 1 | C2-C3-C4-C5 153°; C5-C6-C7-O8 152°; C6-C7-O8-H18 -42° | 0.00 |
| 2 | C2-C3-C4-C5 36°; C5-C6-C7-O8 -83°; C6-C7-O8-H18 50° | 0.52 |
| 3 | C2-C3-C4-C5 37°; C5-C6-C7-O8 153°; C6-C7-O8-H18 -51° | 0.68 |
| 4 | C2-C3-C4-C5 154°; C5-C6-C7-O8 -83°; C6-C7-O8-H18 52° | 0.73 |
| 5 | C2-C3-C4-C5 -84°; C5-C6-C7-O8 -83°; C6-C7-O8-H18 52° | 0.84 |

### C#CC[C@@H]1C[C@H]1Cl

| conformer | shape | energy above the lowest (kcal/mol) |
| --- | --- | --- |
| 1 | C2-C3-C4-C5 36° | 0.00 |
| 2 | C2-C3-C4-C5 -83° | 0.75 |
| 3 | C2-C3-C4-C5 153° | 0.81 |

### C#CC[C@@H]1C[C@H]1N

| conformer | shape | energy above the lowest (kcal/mol) |
| --- | --- | --- |
| 1 | C2-C3-C4-C5 152°; C5-C6-N7-H15 154° | 0.00 |
| 2 | C2-C3-C4-C5 36°; C5-C6-N7-H15 -84° | 0.07 |
| 3 | C2-C3-C4-C5 -83°; C5-C6-N7-H15 157° | 0.43 |
| 4 | C2-C3-C4-C5 35°; C5-C6-N7-H15 -74° | 1.99 |
| 5 | C2-C3-C4-C5 -83°; C5-C6-N7-H15 -72° | 2.26 |

### C#CC[C@@H]1C[C@@H]1NC(C)=O

| conformer | shape | energy above the lowest (kcal/mol) |
| --- | --- | --- |
| 1 | C2-C3-C4-C5 142°; C5-C6-N7-C8 75°; C6-N7-C8-C9 172° | 0.00 |
| 2 | C2-C3-C4-C5 -81°; C5-C6-N7-C8 -147°; C6-N7-C8-C9 -172° | 0.39 |
| 3 | C2-C3-C4-C5 14°; C5-C6-N7-C8 -146°; C6-N7-C8-C9 177° | 0.44 |
| 4 | C2-C3-C4-C5 14°; C5-C6-N7-C8 -147°; C6-N7-C8-C9 178° | 0.47 |
| 5 | C2-C3-C4-C5 147°; C5-C6-N7-C8 77°; C6-N7-C8-C9 -10° | 1.21 |

### C#CC[C@@H]1C[C@H]1OC

| conformer | shape | energy above the lowest (kcal/mol) |
| --- | --- | --- |
| 1 | C2-C3-C4-C5 155°; C5-C6-O7-C8 152° | 0.00 |
| 2 | C2-C3-C4-C5 35°; C5-C6-O7-C8 -83° | 0.11 |
| 3 | C2-C3-C4-C5 38°; C5-C6-O7-C8 152° | 0.29 |
| 4 | C2-C3-C4-C5 -83°; C5-C6-O7-C8 -81° | 0.60 |
| 5 | C2-C3-C4-C5 -80°; C5-C6-O7-C8 151° | 0.62 |

### C#CC[C@@H]1C[C@@H]1Oc1ccccc1

| conformer | shape | energy above the lowest (kcal/mol) |
| --- | --- | --- |
| 1 | C2-C3-C4-C5 -80°; C5-C6-O7-C8 -154°; C6-O7-C8-C9 -176° | 0.00 |
| 2 | C2-C3-C4-C5 168°; C5-C6-O7-C8 -159°; C6-O7-C8-C9 7° | 0.24 |
| 3 | C2-C3-C4-C5 -85°; C5-C6-O7-C8 83°; C6-O7-C8-C9 -2° | 0.45 |
| 4 | C2-C3-C4-C5 160°; C5-C6-O7-C8 79°; C6-O7-C8-C9 1° | 0.65 |